Calculated bonds broken and formed (isolated molecules, 298.15 K, bond dissociation enthalpies in kJ/mol, ±2 kJ/mol)

CSCSCSC + [H][H] (hydrogen) -> CSCS + CSC (dimethyl sulfide): ΔH -39.6 kJ/mol
  broken: S-C in CSCSCSC 278.2, H-H in [H][H] (hydrogen) 435.4
  formed: S-H in CSCS 362.1, C-H in CSC (dimethyl sulfide) 391.1

CSCc1ccco1 + OO (hydrogen peroxide) -> CSCO + Oc1ccco1 (2-hydroxyfuran): ΔH -216.5 kJ/mol
  broken: C-C in CSCc1ccco1 436.0, O-O in OO (hydrogen peroxide) 209.5
  formed: C-O in CSCO 368.4, C-O in Oc1ccco1 (2-hydroxyfuran) 493.6

CSCc1ccncc1 + Cl (hydrogen chloride) -> CCl (chloromethane) + SCc1ccncc1: ΔH 29.6 kJ/mol
  broken: C-S in CSCc1ccncc1 314.8, Cl-H in Cl (hydrogen chloride) 431.1
  formed: C-Cl in CCl (chloromethane) 349.7, S-H in SCc1ccncc1 366.6